# Isomers of C3H6ClF3OSi (computed, gas phase, 298.15 K, ±0.4 kcal/mol)

isomer: relative enthalpy (kcal/mol)
FC(F)(F)O[SiH2]CCCl: 0.0
FC(F)(F)[SiH2]OCCCl: 21.2
FC(F)(F)O[C@H](Cl)C[SiH3]: 38.2
FC(F)(F)OC[C@H]([SiH3])Cl: 41.4